# Computed electron affinities of radicals (gas phase, 298.15 K, ±0.02 eV)

{"radical": "[CH2]C(=O)C(=O)OC", "anion": "[CH2-]C(=O)C(=O)OC", "electron_affinity_ev": 2.272}
{"radical": "COC(=O)[CH]B(O)O", "anion": "COC(=O)[CH-]B(O)O", "electron_affinity_ev": 2.579}
{"radical": "COC(=O)CB([O])O", "anion": "COC(=O)CB([O-])O", "electron_affinity_ev": 3.491}
{"radical": "COC(=O)[CH]Br", "anion": "COC(=O)[CH-]Br", "electron_affinity_ev": 1.976}
{"radical": "COC(=O)[CH]C(=O)CC#N", "anion": "COC(=O)[CH-]C(=O)CC#N", "electron_affinity_ev": 3.353}
{"radical": "COC(=O)CC(=O)[CH]C#N", "anion": "COC(=O)CC(=O)[CH-]C#N", "electron_affinity_ev": 3.117}
{"radical": "COC(=O)[CH]C(=O)CCl", "anion": "COC(=O)[CH-]C(=O)CCl", "electron_affinity_ev": 3.064}
{"radical": "COC(=O)CC(=O)[CH]Cl", "anion": "COC(=O)CC(=O)[CH-]Cl", "electron_affinity_ev": 2.250}
{"radical": "COC(=O)[CH]C(=O)Cc1ccccc1", "anion": "COC(=O)[CH-]C(=O)Cc1ccccc1", "electron_affinity_ev": 2.962}
{"radical": "COC(=O)CC(=O)[CH]c1ccccc1", "anion": "COC(=O)CC(=O)[CH-]c1ccccc1", "electron_affinity_ev": 2.312}
{"radical": "COC(=O)[CH]C(=O)c1ccccc1", "anion": "COC(=O)[CH-]C(=O)c1ccccc1", "electron_affinity_ev": 2.907}
{"radical": "COC(=O)[CH]C(C)(C)C", "anion": "COC(=O)[CH-]C(C)(C)C", "electron_affinity_ev": 1.672}
{"radical": "COC(=O)[CH]C1CCC1", "anion": "COC(=O)[CH-]C1CCC1", "electron_affinity_ev": 1.634}
{"radical": "COC(=O)[CH]CC(C)=O", "anion": "COC(=O)[CH-]CC(C)=O", "electron_affinity_ev": 2.037}
{"radical": "COC(=O)C[CH]C(C)=O", "anion": "COC(=O)C[CH-]C(C)=O", "electron_affinity_ev": 1.911}
{"radical": "[CH2]C(=O)CCC(=O)OC", "anion": "[CH2-]C(=O)CCC(=O)OC", "electron_affinity_ev": 2.016}
{"radical": "COC(=O)[CH]F", "anion": "COC(=O)[CH-]F", "electron_affinity_ev": 1.588}